**Conformers, computed (gas phase, atoms numbered as in the SMILES, hydrogens last, from a machine-learned potential, ±0.1 kcal/mol)**

C=C/C=C(/Br)C(=O)CN

conformer	shape	relative energy (kcal/mol)
1	C1-C2-C3-C4 -179°; C3-C4-C6-O7 -12°; C4-C6-C8-N9 -176°; C6-C8-N9-H16 58°	0.00
2	C1-C2-C3-C4 179°; C3-C4-C6-O7 -18°; C4-C6-C8-N9 -167°; C6-C8-N9-H16 -150°	0.61
3	C1-C2-C3-C4 -179°; C3-C4-C6-O7 -32°; C4-C6-C8-N9 -55°; C6-C8-N9-H16 159°	2.94

CC(=O)NCN[C@@H](c1ccccc1)C1CC1

conformer	shape	relative energy (kcal/mol)
1	C1-C2-N4-C5 177°; C2-N4-C5-N6 -72°; N4-C5-N6-C7 179°; C5-N6-C7-C8 72°; N6-C7-C8-C9 44°	0.00
2	C1-C2-N4-C5 177°; C2-N4-C5-N6 -68°; N4-C5-N6-C7 -180°; C5-N6-C7-C8 68°; N6-C7-C8-C9 47°	1.71
3	C1-C2-N4-C5 -174°; C2-N4-C5-N6 74°; N4-C5-N6-C7 -177°; C5-N6-C7-C8 169°; N6-C7-C8-C9 46°	1.77
4	C1-C2-N4-C5 -174°; C2-N4-C5-N6 69°; N4-C5-N6-C7 178°; C5-N6-C7-C8 61°; N6-C7-C8-C9 33°	1.89
5	C1-C2-N4-C5 -174°; C2-N4-C5-N6 93°; N4-C5-N6-C7 94°; C5-N6-C7-C8 169°; N6-C7-C8-C9 47°	2.50

CC(C)c1ccc(NC(=O)[C@@H]2CC[C@H]3CCC[C@@H]3C2)c([N+](=O)[O-])c1

conformer	shape	relative energy (kcal/mol)
1	C1-C2-C4-C5 61°; C6-C7-N8-C9 9°; C7-N8-C9-O10 -2°; N8-C9-C11-C12 -94°; C7-C20-N21-O22 -8°; C9 on C11 equatorial; C15 on C14 equatorial; C17 on C18 equatorial; hydrogen bond N8-H···O22 1.82 Å	0.00
2	C1-C2-C4-C5 113°; C6-C7-N8-C9 -12°; C7-N8-C9-O10 4°; N8-C9-C11-C12 -154°; C7-C20-N21-O22 -168°; C9 on C11 equatorial; C15 on C14 equatorial; C17 on C18 equatorial; hydrogen bond N8-H···O23 1.83 Å	0.10
3	C1-C2-C4-C5 121°; C6-C7-N8-C9 5°; C7-N8-C9-O10 0°; N8-C9-C11-C12 62°; C7-C20-N21-O22 -7°; C9 on C11 equatorial; C15 on C14 equatorial; C17 on C18 equatorial; hydrogen bond N8-H···O22 1.81 Å	0.51
4	C1-C2-C4-C5 -141°; C6-C7-N8-C9 -3°; C7-N8-C9-O10 -1°; N8-C9-C11-C12 25°; C7-C20-N21-O22 -176°; C9 on C11 equatorial; C15 on C14 equatorial; C17 on C18 equatorial; hydrogen bond N8-H···O23 1.82 Å	0.86

CC(C)c1ccc(NC(=O)[C@@H]2CC[C@H]3CCC[C@H]3C2)c([N+](=O)[O-])c1

conformer	shape	relative energy (kcal/mol)
1	C1-C2-C4-C5 -60°; C6-C7-N8-C9 1°; C7-N8-C9-O10 2°; N8-C9-C11-C12 -140°; C7-C20-N21-O22 -5°; C9 on C11 equatorial; C15 on C14 equatorial; C17 on C18 axial; hydrogen bond N8-H···O22 1.82 Å	0.00
2	C1-C2-C4-C5 -62°; C6-C7-N8-C9 -1°; C7-N8-C9-O10 -2°; N8-C9-C11-C12 -107°; C7-C20-N21-O22 -176°; C9 on C11 equatorial; C15 on C14 equatorial; C17 on C18 axial; hydrogen bond N8-H···O23 1.82 Å	0.04
3	C1-C2-C4-C5 116°; C6-C7-N8-C9 -4°; C7-N8-C9-O10 -1°; N8-C9-C11-C12 40°; C7-C20-N21-O22 8°; C9 on C11 equatorial; C15 on C14 equatorial; C17 on C18 axial; hydrogen bond N8-H···O22 1.82 Å	0.69
4	C1-C2-C4-C5 118°; C6-C7-N8-C9 7°; C7-N8-C9-O10 -1°; N8-C9-C11-C12 59°; C7-C20-N21-O22 172°; C9 on C11 equatorial; C15 on C14 equatorial; C17 on C18 axial; hydrogen bond N8-H···O23 1.82 Å	0.72

C[C@@H]([C@H](O)c1c[nH]c(CC(=O)c2csnc2CCO)n1)S(C)(=O)=O

conformer	shape	relative energy (kcal/mol)
1	C1-C2-C3-O4 50°; C2-C3-O4-H30 56°; C2-C3-C5-C6 124°; N7-C8-C9-C10 24°; C8-C9-C10-O11 -25°; hydrogen bond O4-H···O24 2.00 Å; hydrogen bond N7-H···O11 2.07 Å	0.00
2	C1-C2-C3-O4 50°; C2-C3-O4-H30 56°; C2-C3-C5-C6 129°; N7-C8-C9-C10 -142°; C8-C9-C10-O11 -125°; hydrogen bond O4-H···O23 1.98 Å; hydrogen bond O19-H···N15 2.15 Å	0.20
3	C1-C2-C3-O4 57°; C2-C3-O4-H30 169°; C2-C3-C5-C6 111°; N7-C8-C9-C10 12°; C8-C9-C10-O11 -9°; hydrogen bond N7-H···O11 2.04 Å; hydrogen bond O19-H···N15 2.18 Å	0.35
4	C1-C2-C3-O4 -59°; C2-C3-O4-H30 -174°; C2-C3-C5-C6 86°; N7-C8-C9-C10 -42°; C8-C9-C10-O11 104°; hydrogen bond O19-H···N15 2.18 Å	0.41
5	C1-C2-C3-O4 55°; C2-C3-O4-H30 -109°; C2-C3-C5-C6 -73°; N7-C8-C9-C10 -19°; C8-C9-C10-O11 14°; hydrogen bond O4-H···N20 2.02 Å; hydrogen bond N7-H···O11 2.03 Å	0.74

CC(C)(C)CC(=O)/N=C/S

conformer	shape	relative energy (kcal/mol)
1	C1-C2-C5-C6 179°; C2-C5-C6-O7 4°; C5-C6-N8-C9 150°; N8-C9-S10-H23 -1°	0.00
2	C1-C2-C5-C6 -176°; C2-C5-C6-O7 -81°; C5-C6-N8-C9 148°; N8-C9-S10-H23 -2°	0.14
3	C1-C2-C5-C6 55°; C2-C5-C6-O7 80°; C5-C6-N8-C9 -147°; N8-C9-S10-H23 -179°	0.84
4	C1-C2-C5-C6 62°; C2-C5-C6-O7 0°; C5-C6-N8-C9 179°; N8-C9-S10-H23 -180°	1.07